**Electron affinities of radicals (calculated, isolated molecules, 298.15 K, ±2 kJ/mol)**

| radical | anion | electron affinity (kJ/mol) |
| --- | --- | --- |
| C#Cc1ccc(S([CH2])(=O)=O)nc1 | C#Cc1ccc(S([CH2-])(=O)=O)nc1 | 245 |
| C#Cc1ccc(S([CH2])(=O)=O)cn1 | C#Cc1ccc(S([CH2-])(=O)=O)cn1 | 262 |
| C#Cc1ccc([S])nc1 | C#Cc1ccc([S-])nc1 | 275 |
| [C]#Cc1ccc(SC)nc1 | [C-]#Cc1ccc(SC)nc1 | 321 |
| [C]#Cc1ccc(S)nc1 | [C-]#Cc1ccc(S)nc1 | 330 |
| [C]#Cc1ccc(S(C)(=O)=O)cn1 | [C-]#Cc1ccc(S(C)(=O)=O)cn1 | 377 |
| [C]#Cc1ccc(S(C)(=O)=O)nc1 | [C-]#Cc1ccc(S(C)(=O)=O)nc1 | 377 |
| [C]#Cc1ccc([N+](=O)[O-])cn1 | [C-]#Cc1ccc([N+](=O)[O-])cn1 | 386 |